Proton affinities of Clc1cc(Br)n[nH]1 (calculated, gas phase, 298.15 K, machine-learned potential, ±0.4 kcal/mol)

ion formed,atom,proton affinity (kcal/mol)
Clc1cc(Br)[nH+][nH]1,N,205.7